Bond strengths of CS(=O)(=O)CC(=O)C=CCC=O, calculated (gas phase, 298.15 K, machine-learned potential, ±0.5 kcal/mol)

| bond | radicals formed | bond dissociation enthalpy (kcal/mol) |
| --- | --- | --- |
| C-H | CS(=O)(=O)CC(=O)[C]=CCC=O + [H] | 110.1 |
| C-H | CS(=O)(=O)CC(=O)C=[C]CC=O + [H] | 108.3 |
| C-H | [CH2]S(=O)(=O)CC(=O)C=CCC=O + [H] | 104.6 |
| C-C | CS(=O)(=O)C[C]=O + [CH]=CCC=O | 100.0 |
| C-H | CS(=O)(=O)[CH]C(=O)C=CCC=O + [H] | 99.3 |
| C-C | [CH]=CC(=O)CS(C)(=O)=O + [CH2]C=O | 94.5 |
| C-H | CS(=O)(=O)CC(=O)C=CC[C]=O + [H] | 89.6 |
| C-C | [CH2]S(C)(=O)=O + O=[C]C=CCC=O | 86.0 |
| C-H | CS(=O)(=O)CC(=O)C=C[CH]C=O + [H] | 81.1 |
| C-S | [CH3] + O=CCC=CC(=O)C[S](=O)=O | 74.1 |
| C-S | C[S](=O)=O + [CH2]C(=O)C=CCC=O | 65.6 |
| C-C | [CH2]C=CC(=O)CS(C)(=O)=O + [CH]=O | 65.2 |